Computed reaction enthalpies from bond strengths (isolated molecules, 298.15 K, bond dissociation enthalpies in kJ/mol, ±2 kJ/mol)

OCCCCCC1CC1 + C (methane) → CC(CCO)CCC1CC1 + [H][H] (hydrogen); broken C-H in OCCCCCC1CC1 414, C-H in C (methane) 438; formed C-C in CC(CCO)CCC1CC1 366, H-H in [H][H] (hydrogen) 435; ΔH 852 - 801 = 51 kJ/mol

OC1CCC(O)C1 + CCl (chloromethane) → COC1CCC(O)C1 + Cl (hydrogen chloride); broken O-H in OC1CCC(O)C1 440, C-Cl in CCl (chloromethane) 350; formed O-C in COC1CCC(O)C1 348, H-Cl in Cl (hydrogen chloride) 431; ΔH 790 - 779 = 11 kJ/mol

CCOC(=O)CCN + N (ammonia) → CCOC(=O)C(N)CN + [H][H] (hydrogen); broken C-H in CCOC(=O)CCN 404, N-H in N (ammonia) 449; formed C-N in CCOC(=O)C(N)CN 346, H-H in [H][H] (hydrogen) 435; ΔH 853 - 781 = 72 kJ/mol